**Calculated geometry (gas phase, Å, at the energy minimum)**

32
C14H14F3N
C 0.31 1.13 1.19
H -1.28 2.67 -0.25
H -0.73 1.35 1.45
C -1.86 -0.27 -0.44
H -2.59 1.32 -1.70
C -0.76 -1.30 -0.52
N -0.92 -2.17 -1.53
F 1.11 3.82 0.38
C -0.74 -1.12 3.64
H -2.77 -0.79 -0.75
H 1.67 -0.43 1.68
H 1.04 0.81 -0.83
H 1.87 -4.00 -1.13
H -0.49 2.66 -1.81
C 0.01 -3.11 -1.72
F 1.90 3.10 -1.50
H 2.19 -2.36 0.72
C 1.15 -3.22 -0.94
H -1.21 0.46 -2.34
C 0.36 -1.32 0.32
C -1.62 0.89 -1.43
C 1.57 2.73 -0.26
H -2.02 0.08 0.57
F 2.71 2.37 0.35
H -1.28 -1.43 4.50
C 0.56 1.60 -0.25
C -0.73 2.04 -0.95
C 0.61 -0.36 1.46
H 0.91 1.71 1.89
C 1.32 -2.31 0.09
C -0.12 -0.79 2.66
H -0.17 -3.79 -2.54
SMILES: C#C[C@@H]1C[C@H](C(F)(F)F)CCCc2ncccc21